Conformers of CS(=O)(=O)C/C=C/C(=O)Cc1ccccc1 (computed, isolated molecules, atoms numbered as in the SMILES, hydrogens last, ±0.004 eV)

conformer  shape                                                                                           relative energy (eV)
1          C1-S2-C5-C6 -61°; S2-C5-C6-C7 120°; C6-C7-C8-O9 -171°; C7-C8-C10-C11 67°; C8-C10-C11-C12 -121°  0.000
2          C1-S2-C5-C6 -64°; S2-C5-C6-C7 103°; C6-C7-C8-O9 -22°; C7-C8-C10-C11 -57°; C8-C10-C11-C12 114°   0.065
3          C1-S2-C5-C6 53°; S2-C5-C6-C7 90°; C6-C7-C8-O9 -178°; C7-C8-C10-C11 64°; C8-C10-C11-C12 -141°    0.084
4          C1-S2-C5-C6 -51°; S2-C5-C6-C7 -60°; C6-C7-C8-O9 29°; C7-C8-C10-C11 66°; C8-C10-C11-C12 76°      0.093